## Deprotonation enthalpies, calculated (gas phase, 298.15 K, ±0.5 kcal/mol)

### Cn1cc(NOC(CO)NS(=O)(=O)c2nnsn2)nc1Br

{"ion_formed": "Cn1cc(NOC(CO)[N-]S(=O)(=O)c2nnsn2)nc1Br", "atom": "N", "deprotonation_enthalpy_kcal_per_mol": 325.0}
{"ion_formed": "Cn1cc([N-]OC(CO)NS(=O)(=O)c2nnsn2)nc1Br", "atom": "N", "deprotonation_enthalpy_kcal_per_mol": 340.7}

### Cn1cc(OC(F)(F)F)c(S)c1CCCc1cncs1

{"ion_formed": "Cn1cc(OC(F)(F)F)c([S-])c1CCCc1cncs1", "atom": "S", "deprotonation_enthalpy_kcal_per_mol": 335.8}

### Cn1ccc(B(O)O)n1

{"ion_formed": "Cn1ccc(B([O-])O)n1", "atom": "O", "deprotonation_enthalpy_kcal_per_mol": 362.2}

### Cn1ccc(B(O)OP(C)C)n1

{"ion_formed": "Cn1ccc(B([O-])OP(C)C)n1", "atom": "O", "deprotonation_enthalpy_kcal_per_mol": 352.9}

### Cn1ccc(C(=O)O)n1

{"ion_formed": "Cn1ccc(C(=O)[O-])n1", "atom": "O", "deprotonation_enthalpy_kcal_per_mol": 346.9}